Tautomers (computed, gas phase, 298.15 K, ±0.7 kcal/mol)

tautomer A	tautomer B	ΔH (A to B) (kcal/mol)	ΔG (A to B) (kcal/mol)
C=C(O)c1ccc(OC)c2c1C(C)CN2	COc1ccc(C(C)=O)c2c1NCC2C	-14.8	-14.8